Calculated isomers (gas phase, 298.15 K)

**C16H29N5O2 (±0.04 eV)**

| isomer | ΔH relative to the lowest isomer listed (eV) |
| --- | --- |
| CC(C)[C@]1(CC[C@H](NO)n2ncc(NO)n2)CCC[C@H]2C[C@H]2C1 | 4.559 |
| CO[C@]1(C#N)CCCCC[C@@H]1N(CN)C(=O)N[C@H]1CCCNC1 | 0.000 |

**C13H18N4O4S2 (±0.014 eV)**

| isomer | ΔH relative to the lowest isomer listed (eV) |
| --- | --- |
| CC(=O)N[C@]1(/N=C(/O)COC(=O)c2ncns2)CCCCSC1 | 0.197 |
| CC(=O)N[C@]1(/N=C(\O)COC(=O)c2ncns2)CCCCSC1 | 0.000 |